# Conformers, calculated (gas phase, atoms numbered as in the SMILES, hydrogens last, ±0.1 kcal/mol)

## C=CC/C(=N/O)[C@H]1CO1

conformer	shape	ΔE (kcal/mol)
1	C1-C2-C3-C4 -116°; C2-C3-C4-N5 108°; C4-N5-O6-H15 178°; C3-C4-C7-C8 -63°	0.00
2	C1-C2-C3-C4 109°; C2-C3-C4-N5 100°; C4-N5-O6-H15 179°; C3-C4-C7-C8 -70°	0.30
3	C1-C2-C3-C4 107°; C2-C3-C4-N5 -115°; C4-N5-O6-H15 178°; C3-C4-C7-C8 -70°	0.43
4	C1-C2-C3-C4 -17°; C2-C3-C4-N5 106°; C4-N5-O6-H15 178°; C3-C4-C7-C8 -70°	0.67

## C=CC/C(=N\O)[C@H]1CO1

conformer	shape	ΔE (kcal/mol)
1	C1-C2-C3-C4 115°; C2-C3-C4-N5 91°; C4-N5-O6-H15 178°; C3-C4-C7-C8 -145°	0.00
2	C1-C2-C3-C4 -11°; C2-C3-C4-N5 96°; C4-N5-O6-H15 179°; C3-C4-C7-C8 -145°	0.43
3	C1-C2-C3-C4 -117°; C2-C3-C4-N5 -79°; C4-N5-O6-H15 -178°; C3-C4-C7-C8 -148°	0.96
4	C1-C2-C3-C4 -116°; C2-C3-C4-N5 103°; C4-N5-O6-H15 180°; C3-C4-C7-C8 -141°	1.12

## C=CC/C(C#N)=N/O

conformer	shape	ΔE (kcal/mol)
1	C1-C2-C3-C4 -113°; C2-C3-C4-C5 67°; C4-N7-O8-H14 179°	0.00
2	C1-C2-C3-C4 -121°; C2-C3-C4-C5 -61°; C4-N7-O8-H14 -180°	0.28

## C=CC/C(CBr)=N\O

conformer	shape	ΔE (kcal/mol)
1	C1-C2-C3-C4 -114°; C2-C3-C4-C5 92°; C3-C4-C5-Br6 69°; C4-N7-O8-H16 -179°	0.00
2	C1-C2-C3-C4 -12°; C2-C3-C4-C5 -87°; C3-C4-C5-Br6 -70°; C4-N7-O8-H16 179°	0.50
3	C1-C2-C3-C4 -120°; C2-C3-C4-C5 110°; C3-C4-C5-Br6 -64°; C4-N7-O8-H16 -179°	1.09
4	C1-C2-C3-C4 -115°; C2-C3-C4-C5 -87°; C3-C4-C5-Br6 -69°; C4-N7-O8-H16 179°	1.22
5	C1-C2-C3-C4 -114°; C2-C3-C4-C5 -73°; C3-C4-C5-Br6 -67°; C4-N7-O8-H16 179°	1.29

## C=CC/C(CC(=C)C)=N/O

conformer	shape	ΔE (kcal/mol)
1	C1-C2-C3-C4 116°; C2-C3-C4-C5 -68°; C3-C4-C5-C6 -78°; C4-C5-C6-C7 112°; C4-N9-O10-H23 178°	0.00
2	C1-C2-C3-C4 116°; C2-C3-C4-C5 -69°; C3-C4-C5-C6 -87°; C4-C5-C6-C7 -10°; C4-N9-O10-H23 179°	0.71
3	C1-C2-C3-C4 -112°; C2-C3-C4-C5 -66°; C3-C4-C5-C6 -76°; C4-C5-C6-C7 113°; C4-N9-O10-H23 177°	1.19
4	C1-C2-C3-C4 -117°; C2-C3-C4-C5 54°; C3-C4-C5-C6 -95°; C4-C5-C6-C7 -20°; C4-N9-O10-H23 178°	1.22

## C=CC/C(CC(=C)C)=N\O

conformer	shape	ΔE (kcal/mol)
1	C1-C2-C3-C4 -114°; C2-C3-C4-C5 92°; C3-C4-C5-C6 66°; C4-C5-C6-C7 -117°; C4-N9-O10-H23 -179°	0.00
2	C1-C2-C3-C4 -118°; C2-C3-C4-C5 104°; C3-C4-C5-C6 -61°; C4-C5-C6-C7 115°; C4-N9-O10-H23 -178°	0.02
3	C1-C2-C3-C4 115°; C2-C3-C4-C5 -94°; C3-C4-C5-C6 -72°; C4-C5-C6-C7 -15°; C4-N9-O10-H23 179°	0.72
4	C1-C2-C3-C4 -112°; C2-C3-C4-C5 -93°; C3-C4-C5-C6 64°; C4-C5-C6-C7 -113°; C4-N9-O10-H23 178°	0.88